Electron affinities of radicals (computed, gas phase, 298.15 K, from a machine-learned potential, ±0.6 kcal/mol)

radical: anion | electron affinity (kcal/mol)
[CH2]C(=O)Nc1cc(C(C)=O)cc(N(C)C)c1: [CH2-]C(=O)Nc1cc(C(C)=O)cc(N(C)C)c1 | 48.3
[CH2]C(=O)c1cc(NC(C)=O)cc(N(C)C)c1: [CH2-]C(=O)c1cc(NC(C)=O)cc(N(C)C)c1 | 49.2
CC(=O)[N]c1cc(C(C)=O)cc(N(C)C)c1: CC(=O)[N-]c1cc(C(C)=O)cc(N(C)C)c1 | 66.1